# Effects of one substituent, computed (gas phase, 298.15 K, ±2 kJ/mol)

## Bond dissociation enthalpy

substituent	molecule	product	bond dissociation enthalpy (kJ/mol)
dimethylamino	CN(C)c1cc(C2CC2)on1	CN(C)c1[c]c(C2CC2)on1 + [H]	504
amino	Nc1cc(C2CC2)on1	Nc1[c]c(C2CC2)on1 + [H]	505
ethyl	CCc1cc(C2CC2)on1	CCc1[c]c(C2CC2)on1 + [H]	506
fluoro	Fc1cc(C2CC2)on1	Fc1[c]c(C2CC2)on1 + [H]	512
carboxy	O=C(O)c1cc(C2CC2)on1	O=C(O)c1[c]c(C2CC2)on1 + [H]	516

substituent	molecule	product	bond dissociation enthalpy (kJ/mol)
H	toluene, Cc1ccccc1	Cc1[c]cccc1 + [H]	470
dimethylphosphino	Cc1cccc(P(C)C)c1	Cc1[c]ccc(P(C)C)c1 + [H]	470
methoxymethyl	COCc1cccc(C)c1	COCc1cc[c]c(C)c1 + [H]	472
phenyl	Cc1cccc(-c2ccccc2)c1	Cc1[c]ccc(-c2ccccc2)c1 + [H]	472
4-(trifluoromethyl)phenyl	Cc1cccc(-c2ccc(C(F)(F)F)cc2)c1	Cc1[c]ccc(-c2ccc(C(F)(F)F)cc2)c1 + [H]	473

## Deprotonation enthalpy

substituent	molecule	product	deprotonation enthalpy (kJ/mol)
2-hydroxyethyl	NCC(O)CCO	NCC([O-])CCO	1503
fluoromethyl	NCC(O)CF	NCC([O-])CF	1524
benzyl	NCC(O)Cc1ccccc1	NCC([O-])Cc1ccccc1	1528
ethyl	CCC(O)CN	CCC([O-])CN	1550
H	ethanolamine, NCCO	NCC[O-]	1565